## Acidities (calculated, isolated molecules, 298.15 K, machine-learned potential, ±1.9 kJ/mol)

### CC(C)CCCCN

ion formed: atom; deprotonation enthalpy (kJ/mol)
- CC(C)CCCC[NH-]: N; 1655

### CC(C)CCCS

- CC(C)CCC[S-]: S; 1477

### CC(C)CCCS(C)(=O)=O

- [CH2-]S(=O)(=O)CCCC(C)C: C; 1534
- CC(C)CC[CH-]S(C)(=O)=O: C; 1540

### CC(C)CCC[N+](=O)[O-]

- CC(C)CC[CH-][N+](=O)[O-]: C; 1486

### CCCC(=O)OC

- CC[CH-]C(=O)OC: C; 1559

### CCCCC=O

- CCC[CH-]C=O: C; 1522

### CCCCCC(=O)OC

- CCCC[CH-]C(=O)OC: C; 1551